## Computed bond dissociation enthalpy by substituent (isolated molecules, 298.15 K, machine-learned potential, ±0.5 kcal/mol)

substituent	molecule	product	bond dissociation enthalpy (kcal/mol)
amino	CC(=O)OC(N)CCCl	[CH3] + NC(CCCl)O[C]=O	93.3
cyclopropyl	CC(=O)OC(CCCl)C1CC1	[CH3] + O=[C]OC(CCCl)C1CC1	94.2
H	CC(=O)OCCCCl	[CH3] + O=[C]OCCCCl	94.3
propargyl	C#CCC(CCCl)OC(C)=O	C#CCC(CCCl)O[C]=O + [CH3]	94.6
cyano	CC(=O)OC(C#N)CCCl	[CH3] + N#CC(CCCl)O[C]=O	96.1